**Vibrations of C[Si](C)(C)c1ccc(-c2ccc([N+](=O)[O-])cc2)[nH]1, C13H16N2O2Si (computed, gas phase, harmonic)**

Harmonic vibrations (cm^-1): 3, 29, 46, 58, 66, 85, 116, 150, 158, 166, 171, 172, 195, 199, 237, 261, 277, 308, 343, 405, 417, 451, 498, 512, 526, 536, 637, 641, 648, 674, 677, 702, 704, 707, 727, 767, 772, 774, 797, 843, 862, 863, 866, 867, 869, 877, 942, 975, 982, 995, 1031, 1065, 1088, 1125, 1134, 1187, 1203, 1257, 1290, 1290, 1297, 1306, 1333, 1342, 1378, 1382, 1430, 1457, 1458, 1460, 1468, 1469, 1474, 1476, 1478, 1534, 1577, 1606, 1649, 1649, 3025, 3026, 3031, 3103, 3106, 3114, 3116, 3117, 3118, 3186, 3201, 3234, 3234, 3239, 3254, 3662
Zero-point energy: 167.6 kcal/mol
Entropy at 298.15 K (vibrations below 60 cm^-1 counted as 60): 592.3 J/(mol K)
Rotational constants (GHz): 1.154, 0.134, 0.126